Calculated enthalpies of isomers of C13H24N2O5S (gas phase, 298.15 K, ±1.3 kJ/mol):

isomer: relative enthalpy (kJ/mol)
- CS(=O)(=O)[C@H]1[C@@H](NO)[C@H]2CCCC[C@H]2CC[C@H](O)N1C=O: 30.7
- CS(=O)(=O)[C@H]1[C@@H](NO)[C@H]2CCCC[C@H]2CC[C@@H](O)N1C=O: 16.5
- CS(=O)(=O)[C@H]1[C@H](NO)[C@H]2CCCC[C@@H]2CC[C@@H](O)N1C=O: 13.9
- CS(=O)(=O)[C@H]1[C@H](NO)[C@H]2CCCC[C@H]2CC[C@H](O)N1C=O: 0.0